# Reaction enthalpies from bond strengths, calculated (isolated molecules, 298.15 K, bond dissociation enthalpies in kcal/mol, ±0.5 kcal/mol)

N#CCCCC(F)(F)F + Br (hydrogen bromide) -> FC(F)(F)CBr + CCC#N; broken C-C in N#CCCCC(F)(F)F 93.4, Br-H in Br (hydrogen bromide) 87.2; formed C-Br in FC(F)(F)CBr 68.9, C-H in CCC#N 102.9; ΔH 180.6 - 171.8 = 8.8 kcal/mol

N#CCCCCC1CC1 + BrBr (bromine) -> N#CCCCC(Br)C1CC1 + Br (hydrogen bromide); broken C-H in N#CCCCCC1CC1 96.9, Br-Br in BrBr (bromine) 46.0; formed C-Br in N#CCCCC(Br)C1CC1 70.8, H-Br in Br (hydrogen bromide) 87.2; ΔH 142.9 - 158.0 = -15.1 kcal/mol

N#CCCCCCCO + BrBr (bromine) -> N#CCBr + OCCCCCBr; broken C-C in N#CCCCCCCO 84.3, Br-Br in BrBr (bromine) 46.0; formed C-Br in N#CCBr 58.0, C-Br in OCCCCCBr 71.6; ΔH 130.3 - 129.6 = 0.7 kcal/mol